Proton affinities of NCC(=O)c1cccc(C(=O)O)c1 (computed, isolated molecules, 298.15 K, ±0.6 kcal/mol):

ion formed	atom	proton affinity (kcal/mol)
[NH3+]CC(=O)c1cccc(C(=O)O)c1	N	220.7
NCC(=[OH+])c1cccc(C(=O)O)c1	O	215.4
NCC(=O)c1cccc(C(O)=[OH+])c1	O	196.3